Computed bonds broken and formed (gas phase, 298.15 K, bond dissociation enthalpies in kcal/mol, machine-learned potential, ±0.5 kcal/mol):

C=CC(S)SC=CSC + S → C=CS + CSC=CSCS; broken C-C in C=CC(S)SC=CSC 89.5, S-H in S 90.9; formed C-S in C=CS 86.2, C-H in CSC=CSCS 89.5; ΔH 180.4 - 175.7 = 4.7 kcal/mol